Computed deprotonation enthalpies (gas phase, 298.15 K, ±1.8 kJ/mol):

N=C=NCS

ion formed,atom,deprotonation enthalpy (kJ/mol)
N=C=NC[S-],S,1438

C#CCN=C=O

ion formed,atom,deprotonation enthalpy (kJ/mol)
[C-]#CCN=C=O,C,1548

CC(=O)CCN=C=O

ion formed,atom,deprotonation enthalpy (kJ/mol)
CC(=O)[CH-]CN=C=O,C,1485
[CH2-]C(=O)CCN=C=O,C,1501

CC(=O)CN=C=O

ion formed,atom,deprotonation enthalpy (kJ/mol)
CC(=O)[CH-]N=C=O,C,1467

CC(=O)OCN=C=O

ion formed,atom,deprotonation enthalpy (kJ/mol)
[CH2-]C(=O)OCN=C=O,C,1511